# Isomers, computed (gas phase, 298.15 K, machine-learned potential, ±0.2 kcal/mol)

## C5H11NO2S2

| isomer | relative enthalpy (kcal/mol) |
| --- | --- |
| CSC/C=N/CS(C)(=O)=O | 0.0 |
| CSC/C=N\CS(C)(=O)=O | 3.8 |

## C12H13FO2S

| isomer | relative enthalpy (kcal/mol) |
| --- | --- |
| CS(=O)(=O)/C=C(/c1ccc(F)cc1)C1CC1 | 0.0 |
| CS(=O)(=O)/C=C(\c1ccc(F)cc1)C1CC1 | 0.3 |

## C8H12O2

| isomer | relative enthalpy (kcal/mol) |
| --- | --- |
| CC(=O)[C@@H]1O[C@H]1C1CCC1 | 0.0 |
| CC(=O)[C@@H]1O[C@@H]1C1CCC1 | 2.4 |